# Geometry (calculated, gas phase, Å, at the energy minimum)

33
C11H19NOS
H 1.004 -1.575 -0.527
H -0.704 -0.725 -2.311
H -0.622 0.225 1.270
H -1.362 -2.551 1.522
C -1.294 -0.107 -1.631
C 0.928 -0.850 0.290
H 2.597 2.460 -1.843
H -2.248 0.063 -2.132
H 1.240 0.416 -2.244
H -1.505 -2.296 4.735
C -0.810 -2.714 4.009
C -0.559 1.219 -1.461
C -0.394 -1.616 3.060
H 1.272 3.138 -0.893
C 1.512 2.468 -1.723
C -0.523 -0.741 0.771
H 1.518 -1.234 1.122
C -1.578 -0.860 -0.327
H -1.706 -1.919 -0.573
H 1.344 1.208 0.697
S -0.888 2.311 -2.892
C 1.512 0.499 -0.121
H 1.297 2.533 -3.879
H -0.909 1.734 -0.562
N -0.830 -1.741 1.782
H 0.068 -3.059 4.547
C 0.819 2.945 -2.993
H 0.796 4.028 -3.078
H 2.595 0.402 -0.226
H -1.284 -3.555 3.507
C 0.964 1.081 -1.416
O 0.280 -0.666 3.424
H -2.529 -0.522 0.092
SMILES: CC(=O)N[C@H]1CC[C@@H]2CCS[C@H]2CC1

29
C13H13FO2
H -1.418 -3.000 -1.648
H -2.517 2.660 -2.399
H 0.361 -1.414 -2.178
H 0.308 1.919 3.105
H -3.529 -0.651 -1.977
C -0.618 -1.504 -0.223
H 3.879 0.058 0.242
H 4.440 1.093 2.434
O -2.591 1.724 -2.627
C 3.419 1.028 2.091
H -0.339 -1.479 0.820
C 1.471 -0.259 -0.860
H -0.266 0.900 0.914
H 2.204 -0.082 -1.639
C -2.084 -1.233 -0.494
C -2.374 1.038 -1.486
C 3.092 0.452 0.871
O -2.138 1.582 -0.439
C 2.396 1.531 2.874
C 1.764 0.362 0.441
C 0.424 -1.042 -1.161
H -1.814 -3.361 0.093
H -1.894 -0.706 -2.579
H -2.678 -1.037 0.388
C 1.073 1.488 2.475
C -1.542 -2.620 -0.643
C -2.491 -0.446 -1.705
C 0.761 0.901 1.254
F 2.702 2.097 4.055
SMILES: O=C(O)C[C@H]1C[C@H]1/C=C\c1ccc(F)cc1

29
C13H13FO2
H 1.145 -0.235 -0.470
H 2.783 -2.471 2.649
H -1.386 -2.680 0.681
F 3.195 3.663 -1.323
H 3.042 1.351 -0.186
C 2.161 2.814 -1.468
C 0.052 2.290 -2.441
H -0.838 0.339 0.795
C 1.119 0.731 -0.954
C -1.106 0.147 -1.946
C 1.087 -2.124 1.949
H -2.523 -1.220 -1.279
C -1.448 -0.490 0.463
H -0.288 -0.855 2.911
H -3.452 -1.307 0.968
H -1.480 0.048 -2.958
O 1.474 -2.214 0.813
C -0.318 -1.815 2.389
H -0.775 2.556 -3.085
H -2.662 -0.391 2.331
O 1.906 -2.289 3.009
C 0.029 1.068 -1.764
C 1.112 3.176 -2.294
H 1.136 4.126 -2.807
C -1.717 -0.557 -0.983
C -1.297 -1.767 1.254
C -2.536 -0.942 1.410
C 2.190 1.605 -0.800
H -0.604 -2.555 3.138
SMILES: O=C(O)C[C@H]1C[C@@H]1/C=C\c1ccc(F)cc1